Reaction enthalpies from bond strengths (calculated, gas phase, 298.15 K, bond dissociation enthalpies in kcal/mol, ±0.5 kcal/mol)

Fc1cnc(C(F)(F)F)nc1 + CCl → CF + FC(F)(F)c1ncc(Cl)cn1
Broken: F-C in Fc1cnc(C(F)(F)F)nc1 125.1, C-Cl in CCl 83.6
Formed: F-C in CF 110.3, C-Cl in FC(F)(F)c1ncc(Cl)cn1 96.7
ΔH = 208.7 - 207.0 = 1.7 kcal/mol

Fc1cnc(F)nc1 + [H][H] → F + Fc1ncccn1
Broken: F-C in Fc1cnc(F)nc1 125.1, H-H in [H][H] 104.1
Formed: F-H in F 136.3, C-H in Fc1ncccn1 116.1
ΔH = 229.2 - 252.4 = -23.2 kcal/mol